## Bond dissociation enthalpies (calculated, gas phase, 298.15 K, ±0.4 kcal/mol)

### C=CCC(=N)OC

{"bond": "C-C", "radicals_formed": "[CH]=C (vinyl radical) + [CH2]C(=N)OC", "bond_dissociation_enthalpy_kcal_per_mol": 94.8}
{"bond": "C-C", "radicals_formed": "[CH2]C=C (allyl radical) + CO[C]=N", "bond_dissociation_enthalpy_kcal_per_mol": 80.1}
{"bond": "C-O", "radicals_formed": "C=CC[C]=N + C[O] (methoxy radical)", "bond_dissociation_enthalpy_kcal_per_mol": 99.4}
{"bond": "C-O", "radicals_formed": "C=CCC(=N)[O] + [CH3] (methyl radical)", "bond_dissociation_enthalpy_kcal_per_mol": 79.6}
{"bond": "C-H", "radicals_formed": "[CH]=CCC(=N)OC + [H] (hydrogen atom)", "bond_dissociation_enthalpy_kcal_per_mol": 111.4}
{"bond": "C-H", "radicals_formed": "C=[C]CC(=N)OC + [H] (hydrogen atom)", "bond_dissociation_enthalpy_kcal_per_mol": 108.4}
{"bond": "C-H", "radicals_formed": "C=C[CH]C(=N)OC + [H] (hydrogen atom)", "bond_dissociation_enthalpy_kcal_per_mol": 87.2}
{"bond": "N-H", "radicals_formed": "C=CCC(=[N])OC + [H] (hydrogen atom)", "bond_dissociation_enthalpy_kcal_per_mol": 99.1}
{"bond": "C-H", "radicals_formed": "[CH2]OC(=N)CC=C + [H] (hydrogen atom)", "bond_dissociation_enthalpy_kcal_per_mol": 99.1}

### C=CCC(C)=N

{"bond": "C-C", "radicals_formed": "[CH]=C (vinyl radical) + [CH2]C(C)=N", "bond_dissociation_enthalpy_kcal_per_mol": 91.6}
{"bond": "C-C", "radicals_formed": "[CH2]C=C (allyl radical) + C[C]=N", "bond_dissociation_enthalpy_kcal_per_mol": 73.1}
{"bond": "C-C", "radicals_formed": "C=CC[C]=N + [CH3] (methyl radical)", "bond_dissociation_enthalpy_kcal_per_mol": 89.6}
{"bond": "C-H", "radicals_formed": "[CH]=CCC(C)=N + [H] (hydrogen atom)", "bond_dissociation_enthalpy_kcal_per_mol": 111.1}
{"bond": "C-H", "radicals_formed": "C=[C]CC(C)=N + [H] (hydrogen atom)", "bond_dissociation_enthalpy_kcal_per_mol": 108.3}
{"bond": "C-H", "radicals_formed": "C=C[CH]C(C)=N + [H] (hydrogen atom)", "bond_dissociation_enthalpy_kcal_per_mol": 79.5}
{"bond": "C-H", "radicals_formed": "[CH2]C(=N)CC=C + [H] (hydrogen atom)", "bond_dissociation_enthalpy_kcal_per_mol": 92.9}
{"bond": "N-H", "radicals_formed": "C=CCC(C)=[N] + [H] (hydrogen atom)", "bond_dissociation_enthalpy_kcal_per_mol": 90.2}

### C=CCCC(=N)Cc1ccccc1

{"bond": "C-C", "radicals_formed": "[CH]=C (vinyl radical) + [CH2]CC(=N)Cc1ccccc1", "bond_dissociation_enthalpy_kcal_per_mol": 100.5}
{"bond": "C-C", "radicals_formed": "[CH2]C=C (allyl radical) + [CH2]C(=N)Cc1ccccc1", "bond_dissociation_enthalpy_kcal_per_mol": 66.4}
{"bond": "C-C", "radicals_formed": "[CH2]CC=C + N=[C]Cc1ccccc1", "bond_dissociation_enthalpy_kcal_per_mol": 89.9}
{"bond": "C-C", "radicals_formed": "C=CCC[C]=N + [CH2]c1ccccc1 (benzyl radical)", "bond_dissociation_enthalpy_kcal_per_mol": 76.4}
{"bond": "C-C", "radicals_formed": "[CH2]C(=N)CCC=C + [c]1ccccc1 (phenyl radical)", "bond_dissociation_enthalpy_kcal_per_mol": 94.5}
{"bond": "C-H", "radicals_formed": "[CH]=CCCC(=N)Cc1ccccc1 + [H] (hydrogen atom)", "bond_dissociation_enthalpy_kcal_per_mol": 111.4}
{"bond": "C-H", "radicals_formed": "C=[C]CCC(=N)Cc1ccccc1 + [H] (hydrogen atom)", "bond_dissociation_enthalpy_kcal_per_mol": 107.6}
{"bond": "C-H", "radicals_formed": "C=C[CH]CC(=N)Cc1ccccc1 + [H] (hydrogen atom)", "bond_dissociation_enthalpy_kcal_per_mol": 84.3}
{"bond": "C-H", "radicals_formed": "C=CC[CH]C(=N)Cc1ccccc1 + [H] (hydrogen atom)", "bond_dissociation_enthalpy_kcal_per_mol": 89.8}
{"bond": "N-H", "radicals_formed": "C=CCCC(=[N])Cc1ccccc1 + [H] (hydrogen atom)", "bond_dissociation_enthalpy_kcal_per_mol": 90.7}
{"bond": "C-H", "radicals_formed": "C=CCCC(=N)[CH]c1ccccc1 + [H] (hydrogen atom)", "bond_dissociation_enthalpy_kcal_per_mol": 86.0}
{"bond": "C-H", "radicals_formed": "C=CCCC(=N)Cc1[c]cccc1 + [H] (hydrogen atom)", "bond_dissociation_enthalpy_kcal_per_mol": 112.5}
{"bond": "C-H", "radicals_formed": "C=CCCC(=N)Cc1c[c]ccc1 + [H] (hydrogen atom)", "bond_dissociation_enthalpy_kcal_per_mol": 112.5}
{"bond": "C-H", "radicals_formed": "C=CCCC(=N)Cc1cc[c]cc1 + [H] (hydrogen atom)", "bond_dissociation_enthalpy_kcal_per_mol": 112.9}

### CC#CC(=N)CC(F)F

{"bond": "C-C", "radicals_formed": "[CH3] (methyl radical) + [C]#CC(=N)CC(F)F", "bond_dissociation_enthalpy_kcal_per_mol": 126.6}
{"bond": "C-C", "radicals_formed": "[C]#CC + N=[C]CC(F)F", "bond_dissociation_enthalpy_kcal_per_mol": 123.3}
{"bond": "C-C", "radicals_formed": "CC#C[C]=N + [CH2]C(F)F", "bond_dissociation_enthalpy_kcal_per_mol": 87.0}
{"bond": "C-C", "radicals_formed": "[CH2]C(=N)C#CC + F[CH]F", "bond_dissociation_enthalpy_kcal_per_mol": 85.4}
{"bond": "C-F", "radicals_formed": "CC#CC(=N)C[CH]F + [F] (fluorine atom)", "bond_dissociation_enthalpy_kcal_per_mol": 120.9}
{"bond": "C-H", "radicals_formed": "[CH2]C#CC(=N)CC(F)F + [H] (hydrogen atom)", "bond_dissociation_enthalpy_kcal_per_mol": 89.5}
{"bond": "N-H", "radicals_formed": "CC#CC(=[N])CC(F)F + [H] (hydrogen atom)", "bond_dissociation_enthalpy_kcal_per_mol": 93.7}
{"bond": "C-H", "radicals_formed": "CC#CC(=N)[CH]C(F)F + [H] (hydrogen atom)", "bond_dissociation_enthalpy_kcal_per_mol": 92.3}
{"bond": "C-H", "radicals_formed": "CC#CC(=N)C[C](F)F + [H] (hydrogen atom)", "bond_dissociation_enthalpy_kcal_per_mol": 101.6}

### CC#CC(C)=N

{"bond": "C-C", "radicals_formed": "[CH3] (methyl radical) + [C]#CC(C)=N", "bond_dissociation_enthalpy_kcal_per_mol": 125.7}
{"bond": "C-C", "radicals_formed": "[C]#CC + C[C]=N", "bond_dissociation_enthalpy_kcal_per_mol": 122.7}
{"bond": "C-C", "radicals_formed": "CC#C[C]=N + [CH3] (methyl radical)", "bond_dissociation_enthalpy_kcal_per_mol": 86.8}
{"bond": "C-H", "radicals_formed": "[CH2]C#CC(C)=N + [H] (hydrogen atom)", "bond_dissociation_enthalpy_kcal_per_mol": 89.5}
{"bond": "C-H", "radicals_formed": "[CH2]C(=N)C#CC + [H] (hydrogen atom)", "bond_dissociation_enthalpy_kcal_per_mol": 93.1}
{"bond": "N-H", "radicals_formed": "CC#CC(C)=[N] + [H] (hydrogen atom)", "bond_dissociation_enthalpy_kcal_per_mol": 92.9}

### CC#CCC(=N)C#N

{"bond": "C-C", "radicals_formed": "[CH3] (methyl radical) + [C]#CCC(=N)C#N", "bond_dissociation_enthalpy_kcal_per_mol": 127.0}
{"bond": "C-C", "radicals_formed": "[C]#CC + [CH2]C(=N)C#N", "bond_dissociation_enthalpy_kcal_per_mol": 113.1}
{"bond": "C-C", "radicals_formed": "[CH2]C#CC + N#C[C]=N", "bond_dissociation_enthalpy_kcal_per_mol": 76.8}
{"bond": "C-C", "radicals_formed": "CC#CC[C]=N + [C]#N", "bond_dissociation_enthalpy_kcal_per_mol": 115.1}
{"bond": "C-H", "radicals_formed": "[CH2]C#CCC(=N)C#N + [H] (hydrogen atom)", "bond_dissociation_enthalpy_kcal_per_mol": 91.6}
{"bond": "C-H", "radicals_formed": "CC#C[CH]C(=N)C#N + [H] (hydrogen atom)", "bond_dissociation_enthalpy_kcal_per_mol": 80.0}
{"bond": "N-H", "radicals_formed": "CC#CCC(=[N])C#N + [H] (hydrogen atom)", "bond_dissociation_enthalpy_kcal_per_mol": 94.4}